**Heats of reaction, computed (gas phase, 298.15 K, ±4 kJ/mol)**

reaction: heat of reaction (kJ/mol), ΔG (kJ/mol), log10 K
COC(=O)c1cccc(N)c1S(C)=O + O -> COC(=O)c1cccc(N)c1SC + OO: 226, 217, -37.9
CSc1c(N)cccc1C(=O)OCCl + Cl -> COC(=O)c1cccc(N)c1SC + ClCl: 120, 116, -20.3
COC=O + CSc1c(C)cccc1N -> COC(=O)c1cccc(N)c1SC + C: -25, -15, 2.6
COC(=O)c1cccc(N)c1SCCl + Cl -> COC(=O)c1cccc(N)c1SC + ClCl: 116, 113, -19.7
COC(=O)c1ccc(Cl)c(N)c1SC + Cl -> COC(=O)c1cccc(N)c1SC + ClCl: 127, 124, -21.7
COC(=O)c1cc(Cl)cc(N)c1SC + Cl -> COC(=O)c1cccc(N)c1SC + ClCl: 122, 121, -21.1
COC(=O)c1ccc([N+](=O)[O-])c(N)c1SC + O -> COC(=O)c1cccc(N)c1SC + O[N+](=O)[O-]: 130, 123, -21.6
COC(=O)c1cc([N+](=O)[O-])cc(N)c1SC + O -> COC(=O)c1cccc(N)c1SC + O[N+](=O)[O-]: 125, 120, -20.9
O=[N+]([O-])c1cc(C(F)(F)F)ccc1C1=NCCO1 + O -> FC(F)(F)c1ccc(C2=NCCO2)cc1 + O[N+](=O)[O-]: 93, 85, -14.9
FC(F)(F)c1ccc(C2=NCC(Cl)O2)cc1 + Cl -> FC(F)(F)c1ccc(C2=NCCO2)cc1 + ClCl: 133, 127, -22.3
FC(F)(F)c1ccc(C2=NC(Cl)CO2)cc1 + Cl -> FC(F)(F)c1ccc(C2=NCCO2)cc1 + ClCl: 128, 123, -21.5
FC(F)(F)c1ccc(C2=NCCO2)cc1Cl + Cl -> FC(F)(F)c1ccc(C2=NCCO2)cc1 + ClCl: 108, 104, -18.2
Cc1ccc(C2=NCCO2)cc1 + FC(F)F -> FC(F)(F)c1ccc(C2=NCCO2)cc1 + C: -20, -10, 1.8
FC(F)(F)c1ccc(C2NCCO2)cc1 -> FC(F)(F)c1ccc(C2=NCCO2)cc1 + [H][H]: 34, -5, 0.8
O=[N+]([O-])c1cc(C2=NCCO2)ccc1C(F)(F)F + O -> FC(F)(F)c1ccc(C2=NCCO2)cc1 + O[N+](=O)[O-]: 90, 83, -14.5
FC(F)(F)c1ccc(C2=NCCO2)c(Cl)c1 + Cl -> FC(F)(F)c1ccc(C2=NCCO2)cc1 + ClCl: 99, 94, -16.5